Proton affinities (calculated, gas phase, 298.15 K, ±0.6 kcal/mol)

C=CCC1C=CCCC1Oc1ccccc1

ion formed: atom; proton affinity (kcal/mol)
- C=CCC1C=CCCC1[OH+]c1ccccc1: O; 203.8

C=CCC1CCC=CC1OC(F)(F)F

- C=CCC1CCC=CC1[OH+]C(F)(F)F: O; 184.2